## Conformers, computed (isolated molecules, atoms numbered as in the SMILES, hydrogens last, machine-learned potential, ±0.1 kcal/mol)

### OCCc1cc2cnccc2cc1Cc1cccc2scnc12

| conformer | shape | energy above the lowest (kcal/mol) |
| --- | --- | --- |
| 1 | H24-O1-C2-C3 -70°; O1-C2-C3-C4 73°; C2-C3-C4-C5 89°; C12-C13-C14-C15 -33°; C13-C14-C15-C16 113°; hydrogen bond O1-H···N22 1.98 Å | 0.00 |
| 2 | H24-O1-C2-C3 -63°; O1-C2-C3-C4 157°; C2-C3-C4-C5 101°; C12-C13-C14-C15 105°; C13-C14-C15-C16 -55°; hydrogen bond O1-H···N22 2.15 Å | 1.47 |
| 3 | H24-O1-C2-C3 60°; O1-C2-C3-C4 -63°; C2-C3-C4-C5 92°; C12-C13-C14-C15 106°; C13-C14-C15-C16 -42° | 2.48 |
| 4 | H24-O1-C2-C3 58°; O1-C2-C3-C4 69°; C2-C3-C4-C5 -12°; C12-C13-C14-C15 -110°; C13-C14-C15-C16 46° | 4.29 |

### OCCc1cc2scnc2c(CCO)n1

| conformer | shape | energy above the lowest (kcal/mol) |
| --- | --- | --- |
| 1 | H16-O1-C2-C3 -43°; O1-C2-C3-C4 69°; C2-C3-C4-C5 117°; C10-C11-C12-C13 -179°; C11-C12-C13-O14 -65°; hydrogen bond O1-H···N15 2.06 Å; hydrogen bond O14-H···N15 2.21 Å | 0.00 |
| 2 | H16-O1-C2-C3 -47°; O1-C2-C3-C4 71°; C2-C3-C4-C5 122°; C10-C11-C12-C13 111°; C11-C12-C13-O14 69°; hydrogen bond O1-H···N15 2.07 Å; hydrogen bond O14-H···N15 2.13 Å | 0.22 |
| 3 | H16-O1-C2-C3 -48°; O1-C2-C3-C4 71°; C2-C3-C4-C5 132°; C10-C11-C12-C13 61°; C11-C12-C13-O14 -89°; hydrogen bond O1-H···N15 2.01 Å; hydrogen bond O14-H···N9 1.95 Å | 0.29 |
| 4 | H16-O1-C2-C3 69°; O1-C2-C3-C4 -65°; C2-C3-C4-C5 104°; C10-C11-C12-C13 153°; C11-C12-C13-O14 68°; hydrogen bond O14-H···N15 2.04 Å | 0.57 |
| 5 | H16-O1-C2-C3 -68°; O1-C2-C3-C4 -179°; C2-C3-C4-C5 106°; C10-C11-C12-C13 147°; C11-C12-C13-O14 69°; hydrogen bond O14-H···N15 2.02 Å | 1.50 |

### OCCc1cc[nH]c1OC[C@@H]1CCCCSCC1

| conformer | shape | energy above the lowest (kcal/mol) |
| --- | --- | --- |
| 1 | H19-O1-C2-C3 59°; O1-C2-C3-C4 -56°; C2-C3-C4-C5 -53°; N7-C8-O9-C10 81°; C8-O9-C10-C11 80° | 0.00 |
| 2 | H19-O1-C2-C3 -55°; O1-C2-C3-C4 71°; C2-C3-C4-C5 115°; N7-C8-O9-C10 111°; C8-O9-C10-C11 -169° | 0.86 |
| 3 | H19-O1-C2-C3 50°; O1-C2-C3-C4 -59°; C2-C3-C4-C5 106°; N7-C8-O9-C10 138°; C8-O9-C10-C11 -162° | 2.02 |
| 4 | H19-O1-C2-C3 -178°; O1-C2-C3-C4 -178°; C2-C3-C4-C5 -110°; N7-C8-O9-C10 -135°; C8-O9-C10-C11 162° | 2.23 |
| 5 | H19-O1-C2-C3 -57°; O1-C2-C3-C4 80°; C2-C3-C4-C5 138°; N7-C8-O9-C10 8°; C8-O9-C10-C11 -178° | 2.31 |